# Reaction energies (calculated, isolated molecules, 298.15 K, ±0.03 eV)

reaction: type, ΔH (eV)
C=CC(OC=Cc1ccco1)C1CO1 + [H][H] = C=CC(OCCc1ccco1)C1CO1: hydrogenation of the C=C bond, -1.005
C=CC(OC=Cc1ccco1)C1CO1 + ClCl = C=CC(OC=Cc1occc1Cl)C1CO1 + Cl: chlorination of the aromatic ring, -1.109
O=C(Oc1ccccc1)C(=O)[N+](=O)[O-] + C = CC(=O)Oc1ccccc1 + O=C[N+](=O)[O-]: exchange of groups with methane, -0.217
O=C(Oc1ccccc1)C(=O)[N+](=O)[O-] + ClCl = O=C(Oc1ccccc1Cl)C(=O)[N+](=O)[O-] + Cl: chlorination of the aromatic ring, -1.187
CC(=O)CNC(=S)NB(O)O + C = CC + O=CCNC(=S)NB(O)O: exchange of groups with methane, 0.433
CC(=O)CNC(=S)NB(O)O + [H][H] = CC(O)CNC(=S)NB(O)O: hydrogenation of the C=O bond, -0.780